## Calculated deprotonation enthalpies of CS(=O)N1C=CC=CC1 (isolated molecules, 298.15 K, machine-learned potential, ±2 kJ/mol)

| ion formed | atom | deprotonation enthalpy (kJ/mol) |
| --- | --- | --- |
| [CH2-]S(=O)N1C=CC=CC1 | C | 1524.8 |